# Computed deprotonation enthalpies (isolated molecules, 298.15 K, ±3 kJ/mol)

## CC(C)CNC(=O)OCC(F)(F)F

ion formed	atom	deprotonation enthalpy (kJ/mol)
CC(C)C[N-]C(=O)OCC(F)(F)F	N	1468.5

## CC(CN(C)C)OC(=O)Cc1ccc(Cl)cc1

ion formed	atom	deprotonation enthalpy (kJ/mol)
CC(CN(C)C)OC(=O)[CH-]c1ccc(Cl)cc1	C	1459.6